Heats of reaction (computed, isolated molecules, 298.15 K, ±3 kJ/mol)

reaction	type	heat of reaction (kJ/mol)	Gibbs energy of reaction (kJ/mol)
CS(=O)CC(=S)S(C)=O + C ⇌ CCS(C)=O + CS(=O)C=S	exchange of groups with methane	41.9	28.2
CSC(=S)CC=O + C ⇌ C=O + CCC(=S)SC	exchange of groups with methane	34.6	30.8
CSC(=S)CP(C)C + OO ⇌ CP(C)CC(=S)S(C)=O + O	oxidation of the sulfur atom with hydrogen peroxide	-183.5	-177.7
CSC(=S)Cc1ccc(F)cc1 + ClCl ⇌ CSC(=S)Cc1ccc(F)cc1Cl + Cl	chlorination of the aromatic ring	-120.1	-116.3
CSCC=S + C ⇌ CC=S + CSC	exchange of groups with methane	16.6	9.3
C[Si](C)(C)CC(=S)C1CC1 + [H][H] ⇌ CCCC(=S)C[Si](C)(C)C	opening of the three-membered ring with hydrogen	-136.0	-104.9